# Reaction enthalpies from bond strengths (computed, isolated molecules, 298.15 K, bond dissociation enthalpies in kcal/mol, ±0.6 kcal/mol)

CC(=O)NC1CCC(NC(C)=O)C1 + [H][H] → CC(=O)NC1CCCC1 + CC(N)=O; broken C-N in CC(=O)NC1CCC(NC(C)=O)C1 97.1, H-H in [H][H] 104.1; formed C-H in CC(=O)NC1CCCC1 96.0, N-H in CC(N)=O 111.6; ΔH 201.2 - 207.6 = -6.4 kcal/mol

CC(=O)OC1CCC(C(C)=O)C1 + N → CC(N)=O + CC(=O)C1CCC(O)C1; broken C-O in CC(=O)OC1CCC(C(C)=O)C1 100.3, N-H in N 107.2; formed C-N in CC(N)=O 98.0, O-H in CC(=O)C1CCC(O)C1 106.7; ΔH 207.5 - 204.7 = 2.8 kcal/mol

CC(=O)OC1CCC(CO)C1 + Cl → OCC1CCC(Cl)C1 + CC(=O)O; broken C-O in CC(=O)OC1CCC(CO)C1 89.1, Cl-H in Cl 103.0; formed C-Cl in OCC1CCC(Cl)C1 84.0, O-H in CC(=O)O 109.3; ΔH 192.1 - 193.3 = -1.2 kcal/mol